Isomers, computed (gas phase, 298.15 K):

C10H18N2O2 (±0.2 kcal/mol)

{"isomer": "ON[C@@H]1CCC[C@@H]1/N=C\\[C@H]1CCOC1", "enthalpy_above_the_lowest_of_these_kcal_per_mol": 2.9}
{"isomer": "ON[C@@H]1CCC[C@@H]1/N=C\\[C@@H]1CCOC1", "enthalpy_above_the_lowest_of_these_kcal_per_mol": 2.8}
{"isomer": "ON[C@@H]1CCC[C@H]1/N=C/[C@@H]1CCOC1", "enthalpy_above_the_lowest_of_these_kcal_per_mol": 0.7}
{"isomer": "ON[C@@H]1CCC[C@@H]1/N=C/[C@H]1CCOC1", "enthalpy_above_the_lowest_of_these_kcal_per_mol": 0.0}

C5H6BrClO2 (±0.19 kcal/mol)

{"isomer": "O=C(/C=C(/O)Br)CCCl", "enthalpy_above_the_lowest_of_these_kcal_per_mol": 10.9}
{"isomer": "O=C(/C=C(\\O)Br)CCCl", "enthalpy_above_the_lowest_of_these_kcal_per_mol": 0.0}

C7H11NSi (±0.4 kcal/mol)

{"isomer": "N#CC/C=C(/[SiH3])C1CC1", "enthalpy_above_the_lowest_of_these_kcal_per_mol": 36.1}
{"isomer": "N[C@@H]([SiH3])c1ccccc1", "enthalpy_above_the_lowest_of_these_kcal_per_mol": 0.0}